A relaxed molecule, calculated positions (Å). Atoms in the order of the SMILES, hydrogens last

**CC(=O)CCO[SiH2]C(F)(F)F**

atom x y z
C1 2.358 2.354 0.911
C2 1.103 1.531 0.807
O3 0.046 2.009 0.456
C4 1.228 0.064 1.165
C5 0.010 -0.732 0.768
O6 -0.054 -0.782 -0.654
Si7 -1.409 -0.474 -1.493
C8 -2.458 -2.085 -1.564
F9 -2.729 -2.549 -0.324
F10 -3.646 -1.887 -2.169
F11 -1.852 -3.090 -2.221
H12 2.122 3.409 0.812
H13 3.041 2.058 0.113
H14 2.867 2.165 1.856
H15 1.390 -0.004 2.245
H16 2.120 -0.349 0.691
H17 0.074 -1.751 1.148
H18 -0.888 -0.264 1.174
H19 -2.276 0.517 -0.843
H20 -1.048 -0.141 -2.875

Angles: C1–C2–O3 122°, C1–C2–C4 116°, O3–C2–C4 121°, C2–C4–C5 112°, C4–C5–O6 109°, C5–O6–Si7 123°, O6–Si7–C8 108°, Si7–C8–F9 111°, Si7–C8–F10 112°, Si7–C8–F11 113°, F9–C8–F10 107°, F9–C8–F11 106°, F10–C8–F11 107°